**Computed enthalpies of isomers of C6H6N2O5 (gas phase, 298.15 K, ±0.02 eV)**

isomer,enthalpy above the lowest of these (eV)
NC(=O)[C@H]1C(=O)NC(=O)[C@@H]1C(=O)O,0.000
O=C(O)CN1C(=O)CC(=O)NC1=O,0.102
COC(=O)N1C(=O)CC(=O)NC1=O,0.838
CC(=O)ON1C(=O)CC(=O)NC1=O,2.045
O=C(O)[C@H](Nc1ccco1)[N+](=O)[O-],5.297
O=C(O)[C@H](N[N+](=O)[O-])c1ccco1,5.623